# Calculated conformers (isolated molecules, atoms numbered as in the SMILES, hydrogens last, ±0.004 eV)

## C[Si](C)(C)c1cc(S(N)(=O)=O)ccn1

conformer  shape                                                     relative energy (eV)
1          C1-Si2-C5-C6 -120°; C6-C7-S8-N9 85°; C7-S8-N9-H25 -119°   0.000
2          C1-Si2-C5-C6 -122°; C6-C7-S8-N9 -93°; C7-S8-N9-H25 -119°  0.001
3          C1-Si2-C5-C6 -1°; C6-C7-S8-N9 91°; C7-S8-N9-H25 67°       0.005

## CCC/C=C/c1cccc(Br)c1

conformer  shape                                                   relative energy (eV)
1          C1-C2-C3-C4 -178°; C2-C3-C4-C5 -118°; C4-C5-C6-C7 170°  0.000
2          C1-C2-C3-C4 -65°; C2-C3-C4-C5 118°; C4-C5-C6-C7 -168°   0.001
3          C1-C2-C3-C4 -178°; C2-C3-C4-C5 -117°; C4-C5-C6-C7 -11°  0.003
4          C1-C2-C3-C4 66°; C2-C3-C4-C5 -119°; C4-C5-C6-C7 14°     0.003
5          C1-C2-C3-C4 -65°; C2-C3-C4-C5 118°; C4-C5-C6-C7 11°     0.004

## CCC/C=C\c1cccc(Br)c1

conformer  shape                                                   relative energy (eV)
1          C1-C2-C3-C4 180°; C2-C3-C4-C5 -108°; C4-C5-C6-C7 -142°  0.000
2          C1-C2-C3-C4 -179°; C2-C3-C4-C5 -110°; C4-C5-C6-C7 42°   0.011
3          C1-C2-C3-C4 66°; C2-C3-C4-C5 -136°; C4-C5-C6-C7 142°    0.012
4          C1-C2-C3-C4 -66°; C2-C3-C4-C5 133°; C4-C5-C6-C7 41°     0.017

## C#CCCC(=O)/C=C(/O)C#CC

conformer  shape                                                                    relative energy (eV)
1          C2-C3-C4-C5 180°; C3-C4-C5-O6 0°; C4-C5-C7-C8 -180°; C7-C8-O9-H19 -180°  0.000
2          C2-C3-C4-C5 180°; C3-C4-C5-O6 0°; C4-C5-C7-C8 178°; C7-C8-O9-H19 179°    0.003
3          C2-C3-C4-C5 172°; C3-C4-C5-O6 94°; C4-C5-C7-C8 4°; C7-C8-O9-H19 -179°    0.017
4          C2-C3-C4-C5 72°; C3-C4-C5-O6 17°; C4-C5-C7-C8 -180°; C7-C8-O9-H19 179°   0.043
5          C2-C3-C4-C5 67°; C3-C4-C5-O6 71°; C4-C5-C7-C8 -178°; C7-C8-O9-H19 -180°  0.070

## C#CCCC(=O)/C=C(\O)C#CC

conformer  shape                                                                                                  relative energy (eV)
1          C2-C3-C4-C5 180°; C3-C4-C5-O6 0°; C4-C5-C7-C8 180°; C7-C8-O9-H19 0°; hydrogen bond O9-H···O6 1.67 Å    0.000
2          C2-C3-C4-C5 -180°; C3-C4-C5-O6 0°; C4-C5-C7-C8 180°; C7-C8-O9-H19 0°; hydrogen bond O9-H···O6 1.67 Å   0.000
3          C2-C3-C4-C5 70°; C3-C4-C5-O6 31°; C4-C5-C7-C8 -178°; C7-C8-O9-H19 0°; hydrogen bond O9-H···O6 1.65 Å   0.030
4          C2-C3-C4-C5 69°; C3-C4-C5-O6 32°; C4-C5-C7-C8 -177°; C7-C8-O9-H19 0°; hydrogen bond O9-H···O6 1.65 Å   0.030
5          C2-C3-C4-C5 -60°; C3-C4-C5-O6 119°; C4-C5-C7-C8 179°; C7-C8-O9-H19 0°; hydrogen bond O9-H···O6 1.65 Å  0.076

## CC(=O)[C@@H]1[C@@H](CCO)C[C@@H](B(O)O)[C@H]1CCl

conformer  shape                                                                                                                        relative energy (eV)
1          C1-C2-C4-C5 37°; C4-C5-C6-C7 -170°; C5-C6-C7-O8 -66°; C6-C7-O8-H26 -174°; C9-C10-B11-O12 174°                                0.000
2          C1-C2-C4-C5 -153°; C4-C5-C6-C7 -65°; C5-C6-C7-O8 180°; C6-C7-O8-H26 178°; C9-C10-B11-O12 28°                                 0.010
3          C1-C2-C4-C5 -69°; C4-C5-C6-C7 -176°; C5-C6-C7-O8 63°; C6-C7-O8-H26 -180°; C9-C10-B11-O12 24°                                 0.020
4          C1-C2-C4-C5 -138°; C4-C5-C6-C7 -67°; C5-C6-C7-O8 -57°; C6-C7-O8-H26 78°; C9-C10-B11-O12 69°; hydrogen bond O8-H···O3 2.05 Å  0.093
5          C1-C2-C4-C5 -156°; C4-C5-C6-C7 178°; C5-C6-C7-O8 59°; C6-C7-O8-H26 178°; C9-C10-B11-O12 53°                                  0.141